# Computed electron affinities of radicals (gas phase, 298.15 K, from a machine-learned potential, ±0.6 kcal/mol)

radical: anion; electron affinity (kcal/mol)
- N#C[CH]C1=CC(B(O)O)C1: N#C[CH-]C1=CC(B(O)O)C1; 46.1
- N#CCC1=CC(B([O])O)C1: N#CCC1=CC(B([O-])O)C1; 72.9
- [CH2]S(=O)CCc1ccc(C(F)(F)F)cc1: [CH2-]S(=O)CCc1ccc(C(F)(F)F)cc1; 48.1
- CS(=O)[CH]Cc1ccc(C(F)(F)F)cc1: CS(=O)[CH-]Cc1ccc(C(F)(F)F)cc1; 46.1